# Vibrations of CC#CC[C@](N)(C#N)CF, C7H9FN2, calculated (isolated molecules, harmonic)

Frequencies (harmonic, cm-1): 23, 48, 69, 114, 161, 170, 213, 227, 276, 318, 367, 375, 398, 418, 461, 576, 691, 721, 772, 881, 931, 969, 1023, 1057, 1060, 1096, 1153, 1177, 1240, 1258, 1299, 1330, 1384, 1421, 1429, 1472, 1492, 1493, 1503, 1655, 2279, 2325, 3050, 3052, 3068, 3100, 3128, 3130, 3135, 3504, 3593
Zero-point energy: 395.3 kJ/mol
Entropy at 298.15 K (vibrations below 60 cm^-1 counted as 60): 443.2 J/(mol K)
Rotational constants (GHz): 2.570, 0.703, 0.637